# Reaction enthalpies from bond strengths, computed (gas phase, 298.15 K, bond dissociation enthalpies in kJ/mol, machine-learned potential, ±1.9 kJ/mol)

Fc1cscn1 + hydrogen, [H][H] -> hydrogen fluoride, F + c1cscn1
Broken: F-C in Fc1cscn1 531.9, H-H in hydrogen, [H][H] 435.4
Formed: F-H in hydrogen fluoride, F 570.3, C-H in c1cscn1 479.3
ΔH = 967.3 - 1049.6 = -82.3 kJ/mol

C=CC=CCCN + chloromethane, CCl -> CCCN + C=CC=CCl
Broken: C-C in C=CC=CCCN 429.4, C-Cl in chloromethane, CCl 349.7
Formed: C-C in CCCN 375.2, C-Cl in C=CC=CCl 401.2
ΔH = 779.1 - 776.4 = 2.7 kJ/mol